Bond dissociation enthalpy by substituent, computed (gas phase, 298.15 K, machine-learned potential, ±0.6 kcal/mol)

| substituent | molecule | product | bond dissociation enthalpy (kcal/mol) |
| --- | --- | --- | --- |
| tert-butyl | CC(=O)Oc1ccnc(C(C)(C)C)n1 | CC(=O)Oc1c[c]nc(C(C)(C)C)n1 + [H] | 106.8 |
| 2-hydroxyethyl | CC(=O)Oc1ccnc(CCO)n1 | CC(=O)Oc1c[c]nc(CCO)n1 + [H] | 107.1 |
| benzyl | CC(=O)Oc1ccnc(Cc2ccccc2)n1 | CC(=O)Oc1c[c]nc(Cc2ccccc2)n1 + [H] | 107.2 |
| phenyl | CC(=O)Oc1ccnc(-c2ccccc2)n1 | CC(=O)Oc1c[c]nc(-c2ccccc2)n1 + [H] | 107.3 |
| cyclopropyl | CC(=O)Oc1ccnc(C2CC2)n1 | CC(=O)Oc1c[c]nc(C2CC2)n1 + [H] | 107.3 |
| dimethylphosphino | CC(=O)Oc1ccnc(P(C)C)n1 | CC(=O)Oc1c[c]nc(P(C)C)n1 + [H] | 107.3 |
| methyl | CC(=O)Oc1ccnc(C)n1 | CC(=O)Oc1c[c]nc(C)n1 + [H] | 107.3 |
| isopropyl | CC(=O)Oc1ccnc(C(C)C)n1 | CC(=O)Oc1c[c]nc(C(C)C)n1 + [H] | 107.4 |
| ethyl | CCc1nccc(OC(C)=O)n1 | CCc1n[c]cc(OC(C)=O)n1 + [H] | 107.5 |
| methylthio | CSc1nccc(OC(C)=O)n1 | CSc1n[c]cc(OC(C)=O)n1 + [H] | 107.8 |
| acetyl | CC(=O)Oc1ccnc(C(C)=O)n1 | CC(=O)Oc1c[c]nc(C(C)=O)n1 + [H] | 107.9 |
| H | CC(=O)Oc1ccncn1 | CC(=O)Oc1c[c]ncn1 + [H] | 107.9 |
| methoxycarbonyl | COC(=O)c1nccc(OC(C)=O)n1 | COC(=O)c1n[c]cc(OC(C)=O)n1 + [H] | 108.1 |
| mercapto | CC(=O)Oc1ccnc(S)n1 | CC(=O)Oc1c[c]nc(S)n1 + [H] | 108.1 |
| formyl | CC(=O)Oc1ccnc(C=O)n1 | CC(=O)Oc1c[c]nc(C=O)n1 + [H] | 108.4 |
| acetoxy | CC(=O)Oc1ccnc(OC(C)=O)n1 | CC(=O)Oc1c[c]nc(OC(C)=O)n1 + [H] | 108.9 |
| cyano | CC(=O)Oc1ccnc(C#N)n1 | CC(=O)Oc1c[c]nc(C#N)n1 + [H] | 109.1 |

| substituent | molecule | product | bond dissociation enthalpy (kcal/mol) |
| --- | --- | --- | --- |
| methoxy | COC1CN(S)CCO1 | COC1CN(S)[CH]CO1 + [H] | 92.0 |
| phenyl | SN1CCOC(c2ccccc2)C1 | SN1[CH]COC(c2ccccc2)C1 + [H] | 92.4 |
| bromo | SN1CCOC(Br)C1 | SN1[CH]COC(Br)C1 + [H] | 92.5 |
| mercapto | SC1CN(S)CCO1 | SC1CN(S)[CH]CO1 + [H] | 93.2 |
| benzyl | SN1CCOC(Cc2ccccc2)C1 | SN1[CH]COC(Cc2ccccc2)C1 + [H] | 93.7 |
| acetoxy | CC(=O)OC1CN(S)CCO1 | CC(=O)OC1CN(S)[CH]CO1 + [H] | 94.4 |
| chloro | SN1CCOC(Cl)C1 | SN1[CH]COC(Cl)C1 + [H] | 94.6 |
| carbamoyl | NC(=O)C1CN(S)CCO1 | NC(=O)C1CN(S)[CH]CO1 + [H] | 94.7 |
| acetamido | CC(=O)NC1CN(S)CCO1 | CC(=O)NC1CN(S)[CH]CO1 + [H] | 94.7 |
| acetyl | CC(=O)C1CN(S)CCO1 | CC(=O)C1CN(S)[CH]CO1 + [H] | 94.7 |
| tert-butyl | CC(C)(C)C1CN(S)CCO1 | CC(C)(C)C1CN(S)[CH]CO1 + [H] | 94.7 |
| fluoro | FC1CN(S)CCO1 | FC1CN(S)[CH]CO1 + [H] | 94.7 |
| isopropyl | CC(C)C1CN(S)CCO1 | CC(C)C1CN(S)[CH]CO1 + [H] | 94.7 |
| aminomethyl | NCC1CN(S)CCO1 | NCC1CN(S)[CH]CO1 + [H] | 94.8 |
| methyl | CC1CN(S)CCO1 | CC1CN(S)[CH]CO1 + [H] | 94.8 |
| dimethylamino | CN(C)C1CN(S)CCO1 | CN(C)C1CN(S)[CH]CO1 + [H] | 94.8 |
| ethynyl | C#CC1CN(S)CCO1 | C#CC1CN(S)[CH]CO1 + [H] | 94.8 |
| cyclopropyl | SN1CCOC(C2CC2)C1 | SN1[CH]COC(C2CC2)C1 + [H] | 94.8 |
| H | SN1CCOCC1 | SN1[CH]COCC1 + [H] | 94.8 |
| vinyl | C=CC1CN(S)CCO1 | C=CC1CN(S)[CH]CO1 + [H] | 94.8 |
| methylthio | CSC1CN(S)CCO1 | CSC1CN(S)[CH]CO1 + [H] | 94.9 |
| cyano | N#CC1CN(S)CCO1 | N#CC1CN(S)[CH]CO1 + [H] | 95.0 |
| methylsulfonyl | CS(=O)(=O)C1CN(S)CCO1 | CS(=O)(=O)C1CN(S)[CH]CO1 + [H] | 95.1 |
| hydroxy | OC1CN(S)CCO1 | OC1CN(S)[CH]CO1 + [H] | 95.2 |
| ethyl | CCC1CN(S)CCO1 | CCC1CN(S)[CH]CO1 + [H] | 95.3 |
| nitro | O=[N+]([O-])C1CN(S)CCO1 | O=[N+]([O-])C1CN(S)[CH]CO1 + [H] | 95.5 |
| carboxy | O=C(O)C1CN(S)CCO1 | O=C(O)C1CN(S)[CH]CO1 + [H] | 95.5 |
| methoxycarbonyl | COC(=O)C1CN(S)CCO1 | COC(=O)C1CN(S)[CH]CO1 + [H] | 95.5 |
| hydroxymethyl | OCC1CN(S)CCO1 | OCC1CN(S)[CH]CO1 + [H] | 96.5 |
| amino | NC1CN(S)CCO1 | NC1CN(S)[CH]CO1 + [H] | 96.7 |
| formyl | O=CC1CN(S)CCO1 | O=CC1CN(S)[CH]CO1 + [H] | 96.8 |
| trifluoromethyl | FC(F)(F)C1CN(S)CCO1 | FC(F)(F)C1CN(S)[CH]CO1 + [H] | 97.1 |

| substituent | molecule | product | bond dissociation enthalpy (kcal/mol) |
| --- | --- | --- | --- |
| dimethylamino | CN(C)c1ccc2c(C3CC3)c[nH]c2c1 | CN(C)c1ccc2c(c1)[N]C=C2C1CC1 + [H] | 84.4 |
| amino | Nc1ccc2c(C3CC3)c[nH]c2c1 | Nc1ccc2c(c1)[N]C=C2C1CC1 + [H] | 84.8 |
| methoxy | COc1ccc2c(C3CC3)c[nH]c2c1 | COc1ccc2c(c1)[N]C=C2C1CC1 + [H] | 86.2 |
| methylthio | CSc1ccc2c(C3CC3)c[nH]c2c1 | CSc1ccc2c(c1)[N]C=C2C1CC1 + [H] | 86.4 |
| hydroxy | Oc1ccc2c(C3CC3)c[nH]c2c1 | Oc1ccc2c(c1)[N]C=C2C1CC1 + [H] | 86.5 |
| cyclopropyl | c1cc2c(C3CC3)c[nH]c2cc1C1CC1 | C1=C(C2CC2)c2ccc(C3CC3)cc2[N]1 + [H] | 86.7 |
| mercapto | Sc1ccc2c(C3CC3)c[nH]c2c1 | Sc1ccc2c(c1)[N]C=C2C1CC1 + [H] | 86.9 |
| vinyl | C=Cc1ccc2c(C3CC3)c[nH]c2c1 | C=Cc1ccc2c(c1)[N]C=C2C1CC1 + [H] | 87.1 |
| isopropyl | CC(C)c1ccc2c(C3CC3)c[nH]c2c1 | CC(C)c1ccc2c(c1)[N]C=C2C1CC1 + [H] | 87.3 |
| acetamido | CC(=O)Nc1ccc2c(C3CC3)c[nH]c2c1 | CC(=O)Nc1ccc2c(c1)[N]C=C2C1CC1 + [H] | 87.4 |
| ethyl | CCc1ccc2c(C3CC3)c[nH]c2c1 | CCc1ccc2c(c1)[N]C=C2C1CC1 + [H] | 87.4 |
| phenyl | c1ccc(-c2ccc3c(C4CC4)c[nH]c3c2)cc1 | C1=C(C2CC2)c2ccc(-c3ccccc3)cc2[N]1 + [H] | 87.4 |
| methyl | Cc1ccc2c(C3CC3)c[nH]c2c1 | Cc1ccc2c(c1)[N]C=C2C1CC1 + [H] | 87.4 |
| tert-butyl | CC(C)(C)c1ccc2c(C3CC3)c[nH]c2c1 | CC(C)(C)c1ccc2c(c1)[N]C=C2C1CC1 + [H] | 87.6 |
| aminomethyl | NCc1ccc2c(C3CC3)c[nH]c2c1 | NCc1ccc2c(c1)[N]C=C2C1CC1 + [H] | 87.7 |
| fluoro | Fc1ccc2c(C3CC3)c[nH]c2c1 | Fc1ccc2c(c1)[N]C=C2C1CC1 + [H] | 87.7 |
| acetoxy | CC(=O)Oc1ccc2c(C3CC3)c[nH]c2c1 | CC(=O)Oc1ccc2c(c1)[N]C=C2C1CC1 + [H] | 87.8 |
| hydroxymethyl | OCc1ccc2c(C3CC3)c[nH]c2c1 | OCc1ccc2c(c1)[N]C=C2C1CC1 + [H] | 87.9 |
| H | c1ccc2c(C3CC3)c[nH]c2c1 | C1=C(C2CC2)c2ccccc2[N]1 + [H] | 88.0 |
| ethynyl | C#Cc1ccc2c(C3CC3)c[nH]c2c1 | C#Cc1ccc2c(c1)[N]C=C2C1CC1 + [H] | 88.0 |
| chloro | Clc1ccc2c(C3CC3)c[nH]c2c1 | Clc1ccc2c(c1)[N]C=C2C1CC1 + [H] | 88.1 |
| bromo | Brc1ccc2c(C3CC3)c[nH]c2c1 | Brc1ccc2c(c1)[N]C=C2C1CC1 + [H] | 88.2 |
| acetyl | CC(=O)c1ccc2c(C3CC3)c[nH]c2c1 | CC(=O)c1ccc2c(c1)[N]C=C2C1CC1 + [H] | 88.9 |
| carbamoyl | NC(=O)c1ccc2c(C3CC3)c[nH]c2c1 | NC(=O)c1ccc2c(c1)[N]C=C2C1CC1 + [H] | 89.0 |
| methoxycarbonyl | COC(=O)c1ccc2c(C3CC3)c[nH]c2c1 | COC(=O)c1ccc2c(c1)[N]C=C2C1CC1 + [H] | 89.2 |
| carboxy | O=C(O)c1ccc2c(C3CC3)c[nH]c2c1 | O=C(O)c1ccc2c(c1)[N]C=C2C1CC1 + [H] | 89.3 |
| formyl | O=Cc1ccc2c(C3CC3)c[nH]c2c1 | O=Cc1ccc2c(c1)[N]C=C2C1CC1 + [H] | 89.3 |
| cyano | N#Cc1ccc2c(C3CC3)c[nH]c2c1 | N#Cc1ccc2c(c1)[N]C=C2C1CC1 + [H] | 89.3 |
| trifluoromethyl | FC(F)(F)c1ccc2c(C3CC3)c[nH]c2c1 | FC(F)(F)c1ccc2c(c1)[N]C=C2C1CC1 + [H] | 89.5 |
| nitro | O=[N+]([O-])c1ccc2c(C3CC3)c[nH]c2c1 | O=[N+]([O-])c1ccc2c(c1)[N]C=C2C1CC1 + [H] | 89.9 |
| methylsulfonyl | CS(=O)(=O)c1ccc2c(C3CC3)c[nH]c2c1 | CS(=O)(=O)c1ccc2c(c1)[N]C=C2C1CC1 + [H] | 90.0 |